Geometry of C=Cc1ccnc(OC)c1, C8H9NO, computed (gas phase, Å, at the energy minimum):

Rotational constants (GHz): 3.732, 0.791, 0.656

19
C=Cc1ccnc(OC)c1
C -3.1293 -0.8404 1.7010
C -2.4211 0.0102 0.9536
C -1.0244 -0.1676 0.5380
C -0.2225 -1.2424 0.9645
C 1.0740 -1.3206 0.5117
N 1.6401 -0.4265 -0.3224
C 0.8803 0.5757 -0.7142
O 1.3814 1.5038 -1.5499
C 2.7332 1.3136 -1.9599
C -0.4527 0.7564 -0.3165
H -4.1563 -0.6254 1.9546
H -2.7131 -1.7651 2.0741
H -2.8956 0.9184 0.6012
H -0.6014 -1.9967 1.6369
H 1.7140 -2.1360 0.8220
H 3.4046 1.3481 -1.1048
H 2.9416 2.1308 -2.6417
H 2.8535 0.3562 -2.4615
H -1.0061 1.6075 -0.6867